## Computed electron affinities of radicals (isolated molecules, 298.15 K, ±2 kJ/mol)

radical	anion	electron affinity (kJ/mol)
N#C[CH]C#CCC1CC1	N#C[CH-]C#CCC1CC1	189